## Computed bond dissociation enthalpy by substituent (isolated molecules, 298.15 K, machine-learned potential, ±0.03 eV)

| substituent | molecule | product | bond dissociation enthalpy (eV) |
| --- | --- | --- | --- |
| bromo | ClCBBr | Cl[CH]BBr + [H] | 3.729 |
| cyano | N#CBCCl | N#CB[CH]Cl + [H] | 3.729 |
| 4-nitrophenyl | O=[N+]([O-])c1ccc(BCCl)cc1 | O=[N+]([O-])c1ccc(B[CH]Cl)cc1 + [H] | 3.736 |
| H | BCCl | B[CH]Cl + [H] | 3.755 |
| 2-oxopropyl | CC(=O)CBCCl | CC(=O)CB[CH]Cl + [H] | 3.770 |
| cyanomethyl | N#CCBCCl | N#CCB[CH]Cl + [H] | 3.774 |
| phenoxy | ClCBOc1ccccc1 | Cl[CH]BOc1ccccc1 + [H] | 3.852 |
| hydroxy | OBCCl | OB[CH]Cl + [H] | 3.957 |

| substituent | molecule | product | bond dissociation enthalpy (eV) |
| --- | --- | --- | --- |
| isopropyl | CC(C)c1ccccc1C(=O)O | CC(C)c1ccc[c]c1C(=O)O + [H] | 4.900 |
| bromo | O=C(O)c1ccccc1Br | O=C(O)c1[c]cccc1Br + [H] | 4.905 |
| methyl | Cc1ccccc1C(=O)O | Cc1ccc[c]c1C(=O)O + [H] | 4.909 |
| amino | Nc1ccccc1C(=O)O | Nc1ccc[c]c1C(=O)O + [H] | 4.909 |
| cyclopropyl | O=C(O)c1ccccc1C1CC1 | O=C(O)c1[c]cccc1C1CC1 + [H] | 4.911 |
| vinyl | C=Cc1ccccc1C(=O)O | C=Cc1ccc[c]c1C(=O)O + [H] | 4.912 |
| hydroxymethyl | O=C(O)c1ccccc1CO | O=C(O)c1[c]cccc1CO + [H] | 4.917 |
| chloro | O=C(O)c1ccccc1Cl | O=C(O)c1[c]cccc1Cl + [H] | 4.919 |
| hydroxy | O=C(O)c1ccccc1O | O=C(O)c1[c]cccc1O + [H] | 4.924 |
| acetoxy | CC(=O)Oc1ccccc1C(=O)O | CC(=O)Oc1ccc[c]c1C(=O)O + [H] | 4.926 |
| phenyl | O=C(O)c1ccccc1-c1ccccc1 | O=C(O)c1[c]cccc1-c1ccccc1 + [H] | 4.927 |
| acetyl | CC(=O)c1ccccc1C(=O)O | CC(=O)c1ccc[c]c1C(=O)O + [H] | 4.932 |
| formyl | O=Cc1ccccc1C(=O)O | O=Cc1ccc[c]c1C(=O)O + [H] | 4.935 |
| H | O=C(O)c1ccccc1 | O=C(O)c1[c]cccc1 + [H] | 4.936 |
| methylsulfonyl | CS(=O)(=O)c1ccccc1C(=O)O | CS(=O)(=O)c1ccc[c]c1C(=O)O + [H] | 4.943 |
| carboxy | O=C(O)c1ccccc1C(=O)O | O=C(O)c1[c]cccc1C(=O)O + [H] | 4.943 |
| fluoro | O=C(O)c1ccccc1F | O=C(O)c1[c]cccc1F + [H] | 4.964 |
| trifluoromethyl | O=C(O)c1ccccc1C(F)(F)F | O=C(O)c1[c]cccc1C(F)(F)F + [H] | 4.981 |
| nitro | O=C(O)c1ccccc1[N+](=O)[O-] | O=C(O)c1[c]cccc1[N+](=O)[O-] + [H] | 4.984 |
| methoxy | COc1ccccc1C(=O)O | COc1ccc[c]c1C(=O)O + [H] | 4.992 |

| substituent | molecule | product | bond dissociation enthalpy (eV) |
| --- | --- | --- | --- |
| benzyl | O=C(CCc1ccccc1)Nc1cccc(S)c1 | O=C(CCc1ccccc1)Nc1c[c]cc(S)c1 + [H] | 4.882 |
| aminomethyl | NCCC(=O)Nc1cccc(S)c1 | NCCC(=O)Nc1c[c]cc(S)c1 + [H] | 4.884 |
| acetamido | CC(=O)NCC(=O)Nc1cccc(S)c1 | CC(=O)NCC(=O)Nc1c[c]cc(S)c1 + [H] | 4.890 |
| dimethylamino | CN(C)CC(=O)Nc1cccc(S)c1 | CN(C)CC(=O)Nc1c[c]cc(S)c1 + [H] | 4.891 |
| phenyl | O=C(Cc1ccccc1)Nc1cccc(S)c1 | O=C(Cc1ccccc1)Nc1c[c]cc(S)c1 + [H] | 4.893 |
| methoxy | COCC(=O)Nc1cccc(S)c1 | COCC(=O)Nc1c[c]cc(S)c1 + [H] | 4.894 |
| hydroxy | O=C(CO)Nc1cccc(S)c1 | O=C(CO)Nc1c[c]cc(S)c1 + [H] | 4.894 |
| methoxycarbonyl | COC(=O)CC(=O)Nc1cccc(S)c1 | COC(=O)CC(=O)Nc1c[c]cc(S)c1 + [H] | 4.894 |
| ethyl | CCCC(=O)Nc1cccc(S)c1 | CCCC(=O)Nc1c[c]cc(S)c1 + [H] | 4.894 |
| H | CC(=O)Nc1cccc(S)c1 | CC(=O)Nc1c[c]cc(S)c1 + [H] | 4.895 |
| formyl | O=CCC(=O)Nc1cccc(S)c1 | O=CCC(=O)Nc1c[c]cc(S)c1 + [H] | 4.895 |
| acetoxy | CC(=O)OCC(=O)Nc1cccc(S)c1 | CC(=O)OCC(=O)Nc1c[c]cc(S)c1 + [H] | 4.895 |
| methylthio | CSCC(=O)Nc1cccc(S)c1 | CSCC(=O)Nc1c[c]cc(S)c1 + [H] | 4.896 |
| ethynyl | C#CCC(=O)Nc1cccc(S)c1 | C#CCC(=O)Nc1c[c]cc(S)c1 + [H] | 4.897 |
| hydroxymethyl | O=C(CCO)Nc1cccc(S)c1 | O=C(CCO)Nc1c[c]cc(S)c1 + [H] | 4.900 |
| chloro | O=C(CCl)Nc1cccc(S)c1 | O=C(CCl)Nc1c[c]cc(S)c1 + [H] | 4.901 |
| bromo | O=C(CBr)Nc1cccc(S)c1 | O=C(CBr)Nc1c[c]cc(S)c1 + [H] | 4.902 |
| trifluoromethyl | O=C(CC(F)(F)F)Nc1cccc(S)c1 | O=C(CC(F)(F)F)Nc1c[c]cc(S)c1 + [H] | 4.903 |
| nitro | O=C(C[N+](=O)[O-])Nc1cccc(S)c1 | O=C(C[N+](=O)[O-])Nc1c[c]cc(S)c1 + [H] | 4.906 |
| cyano | N#CCC(=O)Nc1cccc(S)c1 | N#CCC(=O)Nc1c[c]cc(S)c1 + [H] | 4.907 |